Computed conformers (isolated molecules, atoms numbered as in the SMILES, hydrogens last, machine-learned potential, ±0.4 kJ/mol)

**COC[C@H]1CC[C@H]1CC#N**

| conformer | shape | relative energy (kJ/mol) |
| --- | --- | --- |
| 1 | C1-O2-C3-C4 176°; O2-C3-C4-C5 -168°; C6-C7-C8-C9 44° | 0.00 |
| 2 | C1-O2-C3-C4 177°; O2-C3-C4-C5 -48°; C6-C7-C8-C9 172° | 1.68 |
| 3 | C1-O2-C3-C4 -179°; O2-C3-C4-C5 -170°; C6-C7-C8-C9 41° | 5.03 |
| 4 | C1-O2-C3-C4 177°; O2-C3-C4-C5 -47°; C6-C7-C8-C9 -67° | 5.46 |
| 5 | C1-O2-C3-C4 -179°; O2-C3-C4-C5 -170°; C6-C7-C8-C9 -72° | 5.69 |

**COC[C@H]1CC[C@H]1CCl**

| conformer | shape | relative energy (kJ/mol) |
| --- | --- | --- |
| 1 | C1-O2-C3-C4 178°; O2-C3-C4-C5 -46°; C6-C7-C8-Cl9 175° | 0.00 |
| 2 | C1-O2-C3-C4 -179°; O2-C3-C4-C5 -171°; C6-C7-C8-Cl9 -66° | 1.82 |
| 3 | C1-O2-C3-C4 -174°; O2-C3-C4-C5 -45°; C6-C7-C8-Cl9 177° | 3.33 |
| 4 | C1-O2-C3-C4 -178°; O2-C3-C4-C5 -171°; C6-C7-C8-Cl9 -73° | 4.05 |
| 5 | C1-O2-C3-C4 177°; O2-C3-C4-C5 -46°; C6-C7-C8-Cl9 -69° | 4.36 |

**COC[C@H]1CC[C@H]1F**

| conformer | shape | relative energy (kJ/mol) |
| --- | --- | --- |
| 1 | C1-O2-C3-C4 178°; O2-C3-C4-C5 72° | 0.00 |
| 2 | C1-O2-C3-C4 -176°; O2-C3-C4-C5 -40° | 2.00 |
| 3 | C1-O2-C3-C4 177°; O2-C3-C4-C5 -179° | 4.00 |
| 4 | C1-O2-C3-C4 176°; O2-C3-C4-C5 179° | 4.66 |
| 5 | C1-O2-C3-C4 73°; O2-C3-C4-C5 66° | 4.92 |

**COC[C@H]1CC[C@@H]1F**

| conformer | shape | relative energy (kJ/mol) |
| --- | --- | --- |
| 1 | C1-O2-C3-C4 -180°; O2-C3-C4-C5 -51° | 0.00 |
| 2 | C1-O2-C3-C4 -180°; O2-C3-C4-C5 68° | 3.70 |
| 3 | C1-O2-C3-C4 75°; O2-C3-C4-C5 67° | 8.36 |
| 4 | C1-O2-C3-C4 -180°; O2-C3-C4-C5 -168° | 12.72 |

**COC[C@H]1CC[C@H]1O**

| conformer | shape | relative energy (kJ/mol) |
| --- | --- | --- |
| 1 | C1-O2-C3-C4 176°; O2-C3-C4-C5 -53°; C6-C7-O8-H20 53°; hydrogen bond O8-H···O2 2.11 Å | 0.00 |
| 2 | C1-O2-C3-C4 179°; O2-C3-C4-C5 -168°; C6-C7-O8-H20 127°; hydrogen bond O8-H···O2 2.01 Å | 3.74 |
| 3 | C1-O2-C3-C4 -178°; O2-C3-C4-C5 -159°; C6-C7-O8-H20 164° | 7.51 |
| 4 | C1-O2-C3-C4 -67°; O2-C3-C4-C5 -157°; C6-C7-O8-H20 94°; hydrogen bond O8-H···O2 1.97 Å | 8.33 |
| 5 | C1-O2-C3-C4 -176°; O2-C3-C4-C5 -45°; C6-C7-O8-H20 77°; hydrogen bond O8-H···O2 1.94 Å | 8.53 |

**COC[C@H]1CC[C@H]1OC(C)=O**

| conformer | shape | relative energy (kJ/mol) |
| --- | --- | --- |
| 1 | C1-O2-C3-C4 -69°; O2-C3-C4-C5 -168°; C6-C7-O8-C9 178°; C7-O8-C9-C10 -172° | 0.00 |
| 2 | C1-O2-C3-C4 179°; O2-C3-C4-C5 72°; C6-C7-O8-C9 -76°; C7-O8-C9-C10 180° | 5.20 |
| 3 | C1-O2-C3-C4 -176°; O2-C3-C4-C5 -51°; C6-C7-O8-C9 175°; C7-O8-C9-C10 -174° | 5.73 |
| 4 | C1-O2-C3-C4 -178°; O2-C3-C4-C5 -41°; C6-C7-O8-C9 -74°; C7-O8-C9-C10 179° | 6.77 |
| 5 | C1-O2-C3-C4 -179°; O2-C3-C4-C5 64°; C6-C7-O8-C9 -176°; C7-O8-C9-C10 179° | 9.10 |